**Conformers, computed (isolated molecules, atoms numbered as in the SMILES, hydrogens last, ±0.4 kJ/mol)**

**O=[N+]([O-])[C@]1(F)C[C@@H](NC[C@@H](CO)c2nnsn2)SCS1**

{"conformer": "1", "shape": "O1-N2-C4-F5 -166°; C6-C7-N8-C9 -159°; C7-N8-C9-C10 -167°; N8-C9-C10-C11 60°; C9-C10-C11-O12 -72°; N2 on C4 equatorial; F5 on C4 axial; N8 on C7 axial; hydrogen bond O12-H···N8 1.98 Å", "energy_above_the_lowest_kj_per_mol": 0.0}
{"conformer": "2", "shape": "O1-N2-C4-F5 -6°; C6-C7-N8-C9 -169°; C7-N8-C9-C10 -179°; N8-C9-C10-C11 -177°; C9-C10-C11-O12 -175°", "energy_above_the_lowest_kj_per_mol": 4.2}
{"conformer": "3", "shape": "O1-N2-C4-F5 -168°; C6-C7-N8-C9 -172°; C7-N8-C9-C10 164°; N8-C9-C10-C11 -57°; C9-C10-C11-O12 72°; hydrogen bond N8-H···N14 2.23 Å; hydrogen bond O12-H···N8 2.03 Å", "energy_above_the_lowest_kj_per_mol": 5.2}
{"conformer": "4", "shape": "O1-N2-C4-F5 -177°; C6-C7-N8-C9 -66°; C7-N8-C9-C10 176°; N8-C9-C10-C11 174°; C9-C10-C11-O12 -64°; N2 on C4 equatorial; F5 on C4 axial; N8 on C7 axial", "energy_above_the_lowest_kj_per_mol": 6.2}
{"conformer": "5", "shape": "O1-N2-C4-F5 129°; C6-C7-N8-C9 -157°; C7-N8-C9-C10 107°; N8-C9-C10-C11 -58°; C9-C10-C11-O12 -56°", "energy_above_the_lowest_kj_per_mol": 6.3}

**O=[N+]([O-])[C@@]1(F)C[C@@H]2CCC[C@@H]2C1**

{"conformer": "1", "shape": "O1-N2-C4-F5 0°", "energy_above_the_lowest_kj_per_mol": 0.0}
{"conformer": "2", "shape": "O1-N2-C4-F5 165°", "energy_above_the_lowest_kj_per_mol": 1.8}
{"conformer": "3", "shape": "O1-N2-C4-F5 1°", "energy_above_the_lowest_kj_per_mol": 4.3}
{"conformer": "4", "shape": "O1-N2-C4-F5 24°", "energy_above_the_lowest_kj_per_mol": 6.1}

**O=[N+]([O-])[C@]1(F)CCC[C@@H]1NS(=O)(=O)c1nccnn1**

{"conformer": "1", "shape": "O1-N2-C4-F5 -161°; C8-C9-N10-S11 133°; C9-N10-S11-O12 -34°; N10-S11-C14-N15 16°; hydrogen bond N10-H···O1 2.22 Å", "energy_above_the_lowest_kj_per_mol": 0.0}
{"conformer": "2", "shape": "O1-N2-C4-F5 -155°; C8-C9-N10-S11 146°; C9-N10-S11-O12 -170°; N10-S11-C14-N15 35°", "energy_above_the_lowest_kj_per_mol": 1.7}
{"conformer": "3", "shape": "O1-N2-C4-F5 -151°; C8-C9-N10-S11 148°; C9-N10-S11-O12 -169°; N10-S11-C14-N15 -148°", "energy_above_the_lowest_kj_per_mol": 3.4}
{"conformer": "4", "shape": "O1-N2-C4-F5 173°; C8-C9-N10-S11 97°; C9-N10-S11-O12 -177°; N10-S11-C14-N15 -179°; hydrogen bond N10-H···O1 1.97 Å", "energy_above_the_lowest_kj_per_mol": 6.6}
{"conformer": "5", "shape": "O1-N2-C4-F5 -11°; C8-C9-N10-S11 102°; C9-N10-S11-O12 -43°; N10-S11-C14-N15 5°; hydrogen bond N10-H···O3 2.03 Å", "energy_above_the_lowest_kj_per_mol": 7.1}